Calculated positions (Å), relaxed molecules. Atoms in the order of the SMILES, hydrogens last

{"atoms": ["O", "C", "C", "C", "C", "F", "C", "C", "C", "C", "C", "S", "H", "H", "H", "H", "H", "H", "H", "H", "H"],
 "positions": [[-0.36, 2.39, -1.44], [-0.39, 1.58, -0.54], [-1.22, 0.35, -0.6], [-1.98, 0.1, -1.67], [-2.85, -1.09, -1.82], [-2.81, -1.89, -0.7], [0.43, 1.78, 0.72], [1.38, 0.64, 0.95], [1.32, -0.34, 1.9], [2.36, -1.3, 1.78], [3.19, -1.03, 0.73], [2.72, 0.38, -0.11], [-1.2, -0.32, 0.24], [-1.96, 0.8, -2.5], [-2.54, -1.69, -2.67], [-3.89, -0.79, -1.98], [-0.25, 1.82, 1.57], [0.95, 2.73, 0.64], [0.55, -0.37, 2.66], [2.49, -2.15, 2.43], [4.06, -1.58, 0.41]]}

SMILES: O=C(/C=C/CF)Cc1cccs1


{"atoms": ["C", "S", "O", "C", "C", "C", "N", "C", "C", "C", "C", "C", "S", "N", "H", "H", "H", "H", "H", "H", "H", "H"],
 "positions": [[-0.25, -3.47, -0.3], [-1.83, -2.7, -0.69], [-2.26, -3.2, -2.01], [-1.14, -1.06, -0.97], [-1.29, -0.47, -2.21], [-0.76, 0.82, -2.31], [-0.16, 1.44, -1.3], [-0.09, 0.76, -0.14], [0.57, 1.42, 0.98], [1.13, 2.67, 1.01], [1.69, 2.98, 2.27], [1.54, 1.96, 3.17], [0.72, 0.62, 2.5], [-0.56, -0.47, 0.07], [0.39, -3.4, -1.18], [-0.46, -4.5, -0.05], [0.18, -2.95, 0.55], [-1.77, -0.99, -3.02], [-0.82, 1.37, -3.24], [1.13, 3.32, 0.15], [2.17, 3.92, 2.51], [1.86, 1.93, 4.2]]}

SMILES: C[S@](=O)c1ccnc(-c2cccs2)n1


{"atoms": ["C", "O", "C", "C", "C", "N", "C", "C", "C", "C", "C", "O", "H", "H", "H", "H", "H", "H", "H", "H", "H", "H", "H", "H", "H", "H", "H", "H", "H"],
 "positions": [[1.88, -1.25, 2.01], [1.25, -0.62, 3.1], [0.82, 0.7, 2.78], [-0.32, 0.73, 1.82], [-0.19, 1.26, 0.59], [-1.18, 1.44, -0.35], [-2.48, 0.9, -0.05], [-0.78, 1.4, -1.75], [-0.56, 0.0, -2.3], [0.75, -0.63, -1.83], [0.76, -2.12, -1.68], [1.73, 0.05, -1.63], [1.2, -1.39, 1.17], [2.74, -0.67, 1.65], [2.23, -2.22, 2.36], [1.67, 1.27, 2.37], [0.54, 1.14, 3.74], [-1.26, 0.32, 2.16], [0.78, 1.63, 0.27], [-3.17, 1.15, -0.85], [-2.85, 1.33, 0.88], [-2.48, -0.19, 0.08], [0.14, 1.98, -1.85], [-1.56, 1.9, -2.33], [-0.5, 0.04, -3.39], [-1.39, -0.66, -2.06], [1.76, -2.47, -1.44], [0.4, -2.6, -2.59], [0.07, -2.4, -0.88]]}

SMILES: COC/C=C/N(C)CCC(C)=O


{"atoms": ["C", "C", "C", "C", "C", "N", "C", "O", "O", "C", "H", "H", "H", "H", "H", "H", "H", "H", "H", "H", "H"],
 "positions": [[2.34, 0.06, -2.39], [1.43, -0.89, -2.59], [0.24, -1.18, -1.72], [0.13, -0.3, -0.5], [-1.06, -0.62, 0.35], [-1.88, -1.55, 0.06], [-1.3, 0.19, 1.61], [-2.23, -0.01, 2.36], [-0.38, 1.13, 1.79], [-0.56, 1.93, 2.97], [2.31, 0.73, -1.54], [3.16, 0.19, -3.08], [1.52, -1.52, -3.47], [0.28, -2.23, -1.41], [-0.67, -1.1, -2.32], [1.02, -0.37, 0.12], [0.06, 0.76, -0.79], [-2.6, -1.59, 0.78], [0.25, 2.64, 2.97], [-0.53, 1.3, 3.85], [-1.52, 2.43, 2.93]]}

SMILES: C=CCCC(=N)C(=O)OC


{"atoms": ["C", "O", "C", "C", "C", "N", "S", "C", "O", "H", "H", "H", "H", "H", "H", "H", "H", "H"],
 "positions": [[2.33, -1.92, -0.01], [1.05, -1.35, -0.22], [0.68, -0.51, 0.85], [-0.64, 0.15, 0.47], [-1.71, -0.8, 0.2], [-2.59, -1.51, -0.05], [-0.33, 1.2, -1.02], [-1.91, 2.06, -0.95], [0.7, 2.16, -0.58], [2.54, -2.55, -0.86], [3.09, -1.14, 0.07], [2.34, -2.52, 0.9], [0.55, -1.08, 1.77], [1.42, 0.28, 1.01], [-0.94, 0.84, 1.26], [-2.72, 1.34, -1.08], [-1.9, 2.77, -1.77], [-1.98, 2.58, 0.0]]}

SMILES: COC[C@H](C#N)[S@@](C)=O


{"atoms": ["C", "C", "O", "C", "C", "C", "N", "C", "C", "C", "C", "H", "H", "H", "H", "H", "H", "H", "H", "H", "H", "H", "H", "H", "H", "H"],
 "positions": [[3.31, -2.49, -1.02], [2.4, -1.72, -0.1], [2.49, -1.8, 1.11], [1.38, -0.81, -0.76], [0.24, -0.42, 0.17], [-0.59, -1.59, 0.46], [-1.26, -2.52, 0.64], [-0.62, 0.71, -0.43], [-1.81, 1.13, 0.42], [-2.61, 2.19, -0.32], [-1.38, 1.65, 1.79], [2.71, -3.23, -1.56], [4.09, -2.98, -0.46], [3.74, -1.82, -1.77], [1.91, 0.09, -1.08], [1.0, -1.28, -1.67], [0.67, -0.1, 1.12], [-0.97, 0.39, -1.41], [0.04, 1.57, -0.58], [-2.45, 0.26, 0.57], [-2.95, 1.83, -1.3], [-2.01, 3.09, -0.48], [-3.49, 2.49, 0.25], [-2.25, 1.99, 2.36], [-0.7, 2.49, 1.68], [-0.89, 0.88, 2.38]]}

SMILES: CC(=O)C[C@H](C#N)CC(C)C


{"atoms": ["O", "B", "O", "C", "C", "C", "C", "O", "C", "H", "H", "H", "H", "H", "H", "H", "H", "H", "H", "H"],
 "positions": [[-0.68, -2.47, -1.17], [-1.12, -1.2, -1.36], [-2.25, -1.04, -2.12], [-0.37, 0.0, -0.67], [-1.01, 0.39, 0.69], [0.07, 1.18, 1.43], [1.39, 0.9, 0.69], [2.4, 0.62, 1.65], [1.07, -0.26, -0.25], [-1.24, -3.11, -1.6], [-2.51, -0.12, -2.22], [-0.4, 0.88, -1.31], [-1.25, -0.52, 1.24], [-1.94, 0.95, 0.57], [-0.14, 2.25, 1.43], [0.18, 0.87, 2.47], [1.68, 1.77, 0.11], [3.22, 0.44, 1.18], [1.13, -1.2, 0.31], [1.77, -0.33, -1.09]]}

SMILES: OB(O)[C@H]1CC[C@@H](O)C1


{"atoms": ["O", "C", "O", "C", "C", "N", "O", "H", "H", "H"],
 "positions": [[-1.09, -1.8, 1.11], [-0.68, -0.97, 0.36], [-1.34, -0.53, -0.72], [0.7, -0.33, 0.51], [0.82, 0.98, -0.11], [0.74, 1.97, -0.71], [0.69, 3.01, -1.32], [-2.17, -1.01, -0.75], [1.41, -1.02, 0.05], [0.92, -0.29, 1.57]]}

SMILES: O=C(O)CC#[N+][O-]